## Reaction thermochemistry, computed (gas phase, 298.15 K, ±0.8 kcal/mol)

| reaction | type | reaction enthalpy (kcal/mol) |
| --- | --- | --- |
| C=CCC=NC(=O)CP(C)C + hydrogen ([H][H]) = CCCC=NC(=O)CP(C)C | hydrogenation of the C=C bond | -31.2 |
| C=CCC=NC(=O)CP(C)C + water (O) = CP(C)CC(=O)N=CCCCO | addition of water to the C=C bond | -10.7 |
| NCc1c[nH]c2cc(CO)ccc12 + chlorine (ClCl) = NCc1c(Cl)[nH]c2cc(CO)ccc12 + hydrogen chloride (Cl) | chlorination of the aromatic ring | -28.3 |
| NCc1c[nH]c2cc(CO)ccc12 + methane (C) = methylamine (CN) + Cc1c[nH]c2cc(CO)ccc12 | exchange of groups with methane | 4.1 |
| NC(=O)C=CCNc1c(OC(F)(F)F)cc(O)cc1B(O)O + bromine (BrBr) = NC(=O)C(Br)C(Br)CNc1c(OC(F)(F)F)cc(O)cc1B(O)O | addition of bromine to the C=C bond | -29.6 |
| NC(=O)C=CCNc1c(OC(F)(F)F)cc(O)cc1B(O)O + nitric acid (O[N+](=O)[O-]) = NC(=O)C=CCNc1c(B(O)O)cc(O)c([N+](=O)[O-])c1OC(F)(F)F + water (O) | nitration of the aromatic ring with nitric acid | -27.9 |